Computed forces (eV/Å, ±0.009) and positions (Å), distorted molecules. Atoms in the order of the SMILES, hydrogens last

## N[C@H](O)CCF

Energy above the relaxed shape: 3.301 eV

14
forces, positions
N 3.548 5.346 -7.160 -1.036 -1.887 -0.116
C 0.259 3.936 0.650 -0.475 -0.655 0.388
O -1.780 -5.895 -0.361 -1.535 0.437 0.760
C 4.383 -1.816 0.601 0.418 0.049 -0.634
C -3.280 -3.586 -10.141 1.416 1.259 0.049
F -3.741 5.951 2.210 0.584 2.168 0.254
H 1.644 -1.129 3.098 -1.618 -1.592 -1.043
H -5.265 -3.027 5.265 -1.579 -2.181 0.526
H -0.720 -1.214 -1.341 0.089 -0.658 1.380
H 1.961 3.169 -0.220 -1.276 1.300 0.777
H 0.518 -0.238 0.846 -0.107 0.394 -1.558
H -1.686 1.745 -0.368 1.223 -0.815 -0.842
H 0.281 -0.108 -0.504 2.141 1.583 -0.683
H 3.878 -3.132 7.425 1.869 0.919 0.781

## C=C[C@H](CO)N/C=C/CCO

Energy above the relaxed shape: 6.029 eV

26
forces, positions
C -0.023 1.979 -1.573 -0.190 -2.408 -1.256
C 2.117 -6.142 3.030 -0.743 -1.081 -1.408
C -2.256 -11.277 -3.165 -1.489 -0.495 -0.214
C 1.629 4.866 -0.329 -2.993 -0.844 -0.631
O -1.958 -2.138 -0.923 -3.579 0.044 0.396
N -7.627 6.337 0.424 -1.223 0.753 -0.178
C 9.132 6.765 5.778 -0.216 1.052 0.508
C -0.944 -4.701 -3.041 0.955 0.476 0.946
C -3.006 2.231 1.524 2.268 1.054 1.475
C 4.239 0.275 1.916 3.368 1.122 0.470
O -4.743 -3.510 -0.751 3.200 2.076 -0.568
H 0.532 1.951 -2.732 -0.325 -3.094 -0.260
H -1.843 0.216 2.703 0.480 -2.744 -2.213
H 0.102 0.633 -0.645 -0.623 -0.549 -2.312
H -0.076 2.385 -2.049 -1.328 -1.265 0.765
H 1.015 -2.321 2.241 -3.311 -0.242 -1.671
H -0.508 0.435 0.042 -3.128 -1.927 -0.569
H -0.321 0.764 0.811 -4.503 -0.121 0.178
H 2.765 -1.348 -1.412 -2.148 1.294 0.220
H -0.645 -1.634 -0.985 -0.140 2.166 0.870
H 0.320 3.246 1.366 1.008 -0.734 0.547
H 0.430 -0.816 -1.121 2.012 2.062 1.961
H 0.954 -0.782 0.152 2.457 0.506 2.376
H -0.332 0.905 -1.025 3.628 0.047 0.264
H -0.603 -1.033 1.186 4.326 1.577 0.821
H 1.650 2.713 -1.422 2.286 1.583 -0.723

## C=C(C)/N=C\C=C\O

Energy above the relaxed shape: 5.589 eV

17
forces, positions
C -8.912 -3.966 4.829 -0.316 -2.017 0.180
C -7.094 0.835 -0.792 -0.895 -1.091 -0.451
C 5.441 1.430 6.145 -2.469 -0.938 -0.294
N 0.385 0.069 -1.758 -0.464 -0.345 -1.478
C 2.514 4.473 -0.428 0.419 0.486 -1.177
C 2.449 0.986 5.371 0.923 0.896 0.082
C -10.908 -7.303 -16.938 2.081 1.871 0.344
O 5.153 3.406 17.613 2.528 2.050 1.360
H 10.405 -1.490 -0.355 0.588 -2.058 0.131
H 2.206 1.841 -1.793 -0.995 -2.721 0.905
H -0.463 0.178 0.136 -2.600 0.061 0.101
H -0.420 -0.821 0.973 -2.876 -1.677 0.330
H -3.346 -0.390 -7.677 -2.801 -1.004 -1.162
H -0.726 -1.423 -0.290 0.853 1.260 -1.888
H 1.356 1.834 -3.168 0.483 0.321 1.166
H 0.073 0.126 0.845 2.549 2.239 -0.592
H 1.886 0.214 -2.710 1.907 1.837 2.191

## Cc1ccc(C=C=CCCO)cc1

Energy above the relaxed shape: 3.992 eV

27
forces, positions
C -6.109 -2.276 1.749 2.826 -3.323 -1.177
C 0.099 -5.583 -7.508 1.933 -2.249 -0.326
C 3.846 2.414 3.006 2.605 -1.578 0.542
C -4.957 4.976 1.471 1.958 -0.659 1.254
C 0.785 0.100 2.552 0.557 -0.371 0.898
C 5.629 -3.442 -1.564 -0.225 0.743 1.699
C -3.969 1.757 0.308 -1.397 0.990 1.355
C 3.518 3.371 -4.832 -2.594 1.444 1.142
C -0.277 1.008 7.098 -2.886 2.476 -0.110
C 1.591 1.641 -5.909 -1.714 3.025 -0.685
O -0.641 2.511 0.946 -1.127 1.938 -1.586
C -2.847 2.434 -0.600 -0.106 -1.190 -0.021
C 3.213 0.422 3.578 0.594 -2.061 -0.778
H -0.230 0.540 -0.303 2.379 -3.524 -2.146
H 3.561 0.993 0.104 3.806 -3.202 -1.349
H 0.776 1.874 -0.352 2.624 -4.381 -0.711
H -0.141 -1.085 -0.238 3.686 -1.517 0.665
H 0.304 -1.422 -0.748 2.329 0.134 1.965
H -0.177 0.586 0.691 0.439 1.262 2.350
H -4.593 -2.238 2.519 -3.420 1.090 1.495
H 0.526 -0.797 0.031 -3.447 3.354 0.342
H -1.633 -1.583 -2.685 -3.627 2.040 -0.638
H -0.863 -1.163 -0.289 -0.950 3.580 -0.068
H 0.990 -1.711 1.913 -2.079 3.836 -1.514
H 0.856 -1.115 0.571 -0.677 1.422 -0.946
H 1.876 -0.451 0.771 -1.204 -0.949 -0.313
H -1.131 -1.766 -2.283 0.165 -2.687 -1.441

## C/N=C(/CF)Cc1ccco1

Energy above the relaxed shape: 1.764 eV

21
forces, positions
C 5.395 1.685 -2.521 1.981 1.575 -1.223
N -1.706 -4.429 0.663 2.212 0.347 -0.647
C 0.510 -0.507 2.143 1.228 -0.502 -0.654
C 0.965 0.879 -6.642 1.420 -1.866 0.152
F 1.185 1.257 1.766 0.774 -2.873 -0.758
C -0.909 -0.622 0.428 -0.206 -0.233 -1.105
C 0.496 0.133 0.393 -1.154 0.022 0.072
C -0.540 -0.700 -0.688 -2.120 -0.699 0.704
C 5.886 2.165 -3.927 -2.609 0.113 1.807
C -1.741 -4.505 -2.867 -1.787 1.256 1.865
O 0.598 1.311 1.013 -0.969 1.189 0.742
H 0.036 -0.276 0.199 1.847 1.576 -2.314
H -1.674 -0.295 -0.613 2.974 2.136 -1.026
H -3.332 2.208 1.917 1.252 2.111 -0.819
H -0.469 -0.391 0.381 2.500 -2.035 0.162
H -1.588 -0.208 3.037 0.900 -1.879 1.010
H -0.228 -0.217 -0.354 -0.204 0.667 -1.714
H 0.738 1.120 0.301 -0.646 -1.131 -1.631
H 0.151 1.269 0.834 -2.443 -1.700 0.310
H -4.255 -1.489 3.933 -3.291 -0.163 2.422
H 0.483 1.611 0.607 -1.859 2.065 2.505

## NC(=O)[C@@H]1C=C[C@H]([N+](=O)[O-])C=C1

Energy above the relaxed shape: 6.360 eV

20
forces, positions
N -3.993 -12.497 -18.590 -1.897 -1.314 0.034
C -4.234 -2.687 -5.023 -1.200 -1.375 -1.170
O 1.994 2.171 5.563 -1.717 -1.936 -2.284
C 3.057 -1.108 1.301 0.076 -0.657 -1.358
C -1.122 1.018 -2.662 1.083 -1.153 -0.195
C -0.467 -3.670 0.062 1.513 -0.278 0.736
C -7.036 -6.566 -2.051 1.091 1.169 0.849
N 8.879 1.970 -8.622 0.069 1.131 2.217
O 3.871 6.471 8.718 0.532 1.816 2.961
O -11.259 -6.922 -0.346 -0.881 0.598 2.206
C 0.086 -2.696 0.765 0.325 1.690 -0.347
C 1.093 3.468 -0.063 -0.170 0.791 -1.276
H 8.824 13.543 16.705 -1.575 -0.855 0.570
H -3.533 -1.125 0.272 -2.772 -1.641 -0.035
H -0.983 0.218 1.510 0.527 -0.917 -2.382
H -0.354 1.221 0.854 1.420 -2.212 -0.373
H 0.073 2.375 -0.278 1.994 -0.983 1.503
H 5.959 4.686 2.421 1.921 1.560 1.047
H -0.416 0.291 -1.138 0.174 2.745 -0.197
H -0.439 -0.163 0.606 -0.557 1.222 -2.210

## NC[C@H](CCCl)[N+](=O)[O-]

Energy above the relaxed shape: 6.233 eV

18
forces, positions
N -1.020 9.520 0.371 0.226 1.467 -0.925
C 5.712 -4.196 -8.852 0.921 0.364 -0.801
C -2.479 -1.291 7.985 0.563 -0.436 0.224
C 1.331 -16.263 -5.280 -0.822 -0.244 0.841
C -0.707 -3.775 8.288 -1.777 -0.740 -0.472
Cl -0.160 0.735 0.075 -1.439 -2.413 -0.991
N 4.326 -2.505 6.835 1.223 0.012 1.461
O 0.546 3.233 -1.336 1.787 1.048 1.492
O -2.108 0.621 -4.632 1.409 -0.697 2.639
H -1.212 -2.409 0.433 0.685 2.314 -0.391
H -0.492 -1.252 -1.146 0.425 2.028 -1.750
H -1.843 0.666 0.469 2.092 0.312 -0.931
H 0.382 1.566 2.952 0.674 -0.336 -1.884
H 0.069 -2.308 -0.664 0.862 -1.421 0.231
H 1.294 2.626 -2.063 -1.112 -1.127 1.668
H -4.333 11.428 2.863 -1.219 0.527 1.021
H 0.182 -0.717 -0.821 -2.753 -0.666 0.051
H 0.513 4.322 -5.478 -1.794 -0.098 -1.169

## CC/N=C/C=C\C1CC1

Energy above the relaxed shape: 9.220 eV

22
forces, positions
C -15.650 -8.123 -3.373 2.689 3.174 0.667
C 0.099 -3.239 -0.825 2.507 1.890 -0.225
N 0.923 -2.561 2.503 1.084 1.639 -0.839
C -9.282 18.015 -17.570 0.471 0.391 -0.382
C -2.436 -3.991 0.918 -0.792 0.486 -1.031
C -4.384 0.628 -1.298 -1.571 -0.602 -0.729
C 6.034 3.917 -3.041 -1.433 -1.770 0.260
C -1.912 0.083 0.222 -2.486 -2.367 0.990
C 6.068 -4.577 7.476 -1.934 -3.018 -0.288
H 14.773 0.929 6.803 3.448 3.178 1.052
H -1.714 5.105 -2.864 2.278 3.855 0.127
H 1.470 1.288 -1.129 1.891 2.854 1.481
H 0.024 1.785 0.034 2.722 0.877 0.301
H -0.871 0.806 0.581 3.244 1.779 -1.077
H 12.003 -10.064 14.552 0.986 0.073 0.167
H 1.838 -1.017 1.421 -1.252 1.239 -1.766
H 2.602 -0.444 1.856 -2.656 -0.571 -1.347
H -2.638 -0.074 -0.292 -0.303 -1.803 0.620
H 0.196 -0.351 1.504 -3.429 -1.895 0.657
H -1.107 -0.294 -0.941 -2.178 -2.620 2.025
H -2.885 2.638 -1.913 -1.115 -3.976 0.065
H -3.151 -0.459 -4.627 -2.502 -3.011 -1.067